# Geometry and vibrations (calculated, isolated molecules, Å, at the energy minimum)

## C[C@H]1CCc2nnoc2[C@@]1(Cl)N(C)C, C9H14ClN3O

28
C[C@H]1CCc2nnoc2[C@@]1(Cl)N(C)C
H -3.613 0.308 0.236
H 2.684 0.663 -1.530
N -1.631 -0.274 0.143
H -0.482 -1.532 -1.843
H -2.715 0.609 1.737
H -2.107 -1.881 1.441
H 0.564 -1.950 0.372
C -0.302 -0.004 0.522
H -2.477 1.650 0.321
C 1.433 1.711 -0.169
C -2.054 -1.653 0.372
C 0.492 -1.109 -1.611
C 0.187 1.382 0.253
H -3.041 -1.777 -0.066
N 0.382 3.579 0.115
C 2.170 -0.572 0.188
C 0.721 -0.984 -0.104
H 3.473 1.149 -0.041
H 1.261 -1.751 -2.042
C -2.660 0.635 0.644
H 2.827 -1.359 -0.184
H 0.546 -0.138 -2.101
O -0.507 2.503 0.454
H -1.384 -2.360 -0.104
N 1.479 3.084 -0.236
H 2.312 -0.508 1.266
Cl -0.101 -0.186 2.422
C 2.540 0.767 -0.453

Vibrational wavenumbers, cm⁻¹: 52, 108, 117, 161, 190, 194, 204, 217, 240, 250, 283, 312, 343, 359, 367, 398, 449, 463, 519, 568, 596, 638, 670, 684, 713, 757, 844, 896, 924, 954, 990, 1009, 1017, 1060, 1074, 1111, 1119, 1125, 1171, 1183, 1205, 1221, 1232, 1258, 1278, 1333, 1337, 1362, 1370, 1390, 1421, 1430, 1447, 1449, 1480, 1489, 1495, 1502, 1506, 1507, 1518, 1521, 1533, 1655, 3013, 3017, 3046, 3049, 3062, 3087, 3100, 3115, 3115, 3118, 3119, 3144, 3166, 3199
Zero-point energy: 6.299 eV
Entropy at 298.15 K (vibrations below 60 cm^-1 counted as 60): 471.4 J/(mol K)
Rotational constants (GHz): 0.848, 0.615, 0.503

## C[C@H]1CN(C#CN2CSC[C@H]2S(N)(=O)=O)[C@H](C#N)c2ncnnc21, C13H15N7O2S2

39
C[C@H]1CN(C#CN2CSC[C@H]2S(N)(=O)=O)[C@H](C#N)c2ncnnc21
C -0.337 -3.367 -1.102
H 0.132 4.493 4.483
H -1.540 3.901 -0.814
O -1.788 -4.962 0.325
H 0.677 5.000 -1.157
S -0.488 -4.381 0.380
H -1.772 1.560 -0.326
H 0.442 -2.924 1.780
C -0.619 3.390 -0.527
N -1.539 -0.422 2.301
S 0.890 -3.482 -3.474
C 0.267 1.262 1.379
C -0.753 0.349 1.951
H 2.539 -2.183 -2.262
H 1.235 0.948 1.768
N -0.397 5.206 2.638
H 2.412 -3.857 -1.646
H -1.242 -2.743 1.733
C 0.018 2.684 1.826
C 0.536 3.941 -1.361
C -0.396 3.672 0.931
H 0.326 3.816 -2.422
H 0.108 -5.268 -2.063
C 0.731 -1.256 -0.785
H 1.460 3.412 -1.128
C -0.807 1.893 -0.727
N 0.212 2.952 3.106
C 0.506 -0.098 -0.517
H -1.240 -4.382 -2.805
O 0.696 -5.175 0.452
N 0.883 -2.567 -1.031
C 1.863 -2.996 -2.023
C -0.012 4.222 3.448
H -1.208 -2.714 -1.129
N -0.453 -3.369 1.642
C -0.266 -4.282 -2.336
N 0.293 1.166 -0.076
H -0.776 1.641 -1.784
N -0.592 4.920 1.357

Vibrational wavenumbers, cm⁻¹: 23, 24, 37, 43, 54, 67, 76, 88, 100, 126, 137, 148, 207, 214, 238, 240, 261, 272, 277, 300, 323, 347, 358, 366, 395, 405, 439, 459, 465, 475, 503, 514, 534, 562, 566, 569, 593, 613, 630, 659, 676, 733, 750, 759, 777, 829, 841, 883, 899, 905, 918, 932, 954, 962, 973, 979, 1014, 1037, 1058, 1068, 1072, 1113, 1122, 1141, 1143, 1183, 1193, 1205, 1218, 1234, 1244, 1264, 1279, 1297, 1311, 1318, 1320, 1334, 1344, 1353, 1388, 1399, 1416, 1418, 1456, 1465, 1478, 1492, 1500, 1509, 1512, 1567, 1588, 1597, 2282, 2318, 2994, 3044, 3068, 3076, 3083, 3084, 3093, 3124, 3126, 3136, 3160, 3165, 3217, 3526, 3650
Zero-point energy: 7.952 eV
Entropy at 298.15 K (vibrations below 60 cm^-1 counted as 60): 661.8 J/(mol K)
Rotational constants (GHz): 0.440, 0.103, 0.089

## C[C@H]1CN(C)CS[C@H](NC(=O)[C@H]2CO2)[C@@H]1C(=O)Nc1ncc[nH]1, C14H21N5O3S

44
C[C@H]1CN(C)CS[C@H](NC(=O)[C@H]2CO2)[C@@H]1C(=O)Nc1ncc[nH]1
H 2.738 -4.235 3.216
C 0.180 0.581 1.995
C -0.401 1.382 0.837
H -0.598 2.370 1.255
H -3.363 1.055 -0.956
H -2.916 -0.323 -2.742
C -1.744 0.768 0.399
S 0.250 3.023 -1.325
N 1.743 -2.702 2.092
C 2.240 0.106 -1.378
C 2.373 -1.081 -2.284
N 0.647 -0.649 1.649
O 3.217 0.705 -0.977
H -2.431 2.519 -0.679
H -1.780 0.280 -3.947
H -2.354 0.339 2.449
N -1.589 1.132 -2.050
H 1.537 -2.517 -0.824
C -2.740 0.825 1.554
C -2.348 1.439 -0.835
O 1.161 -1.669 -2.755
C -2.414 0.569 -3.110
N 1.435 -1.335 3.818
H -3.172 1.277 -3.473
H -2.963 1.861 1.814
H 2.356 -2.538 5.346
H -3.673 0.335 1.277
C 1.955 -2.406 -1.817
O 0.200 0.996 3.145
H 1.135 -0.490 4.278
H 1.594 1.892 0.207
C -0.812 2.242 -2.566
H -0.199 1.868 -3.385
H 2.447 -3.277 -2.227
H 0.693 -0.875 0.667
H -1.435 3.062 -2.954
C 2.267 -3.270 3.238
H 3.175 -1.001 -3.005
H -1.578 -0.280 0.131
H 0.201 0.041 -1.603
C 0.660 1.587 -0.266
C 2.089 -2.446 4.311
N 0.952 0.393 -1.018
C 1.264 -1.552 2.498

Vibrational wavenumbers, cm⁻¹: 24, 33, 38, 50, 58, 64, 100, 103, 108, 113, 137, 161, 167, 188, 210, 215, 240, 255, 280, 290, 305, 330, 348, 358, 377, 389, 413, 444, 484, 496, 504, 601, 610, 614, 630, 653, 683, 709, 724, 742, 747, 782, 795, 816, 847, 860, 864, 866, 876, 893, 916, 935, 947, 953, 968, 983, 1018, 1034, 1042, 1066, 1084, 1090, 1103, 1117, 1133, 1144, 1157, 1164, 1167, 1177, 1187, 1192, 1211, 1232, 1254, 1262, 1272, 1282, 1303, 1310, 1314, 1326, 1341, 1355, 1362, 1387, 1400, 1405, 1411, 1425, 1458, 1476, 1487, 1501, 1502, 1505, 1507, 1510, 1518, 1537, 1541, 1566, 1646, 1726, 1766, 2956, 2969, 3013, 3025, 3036, 3071, 3074, 3079, 3084, 3084, 3109, 3118, 3126, 3128, 3180, 3220, 3267, 3294, 3490, 3581, 3613
Zero-point energy: 9.844 eV
Entropy at 298.15 K (vibrations below 60 cm^-1 counted as 60): 656.2 J/(mol K)
Rotational constants (GHz): 0.336, 0.191, 0.154